# Computed conformers (gas phase, atoms numbered as in the SMILES, hydrogens last, ±0.4 kJ/mol)

## C[C@H](COC(F)(F)F)OC(=O)C[C@H]1CO1

conformer	shape	energy above the lowest (kJ/mol)
1	C1-C2-C3-O4 172°; C2-C3-O4-C5 177°; C3-O4-C5-F6 59°; C1-C2-O9-C10 -85°; C2-O9-C10-O11 1°	0.00
2	C1-C2-C3-O4 172°; C2-C3-O4-C5 168°; C3-O4-C5-F6 177°; C1-C2-O9-C10 -82°; C2-O9-C10-O11 -1°	0.33
3	C1-C2-C3-O4 -53°; C2-C3-O4-C5 180°; C3-O4-C5-F6 60°; C1-C2-O9-C10 -157°; C2-O9-C10-O11 0°	0.36
4	C1-C2-C3-O4 172°; C2-C3-O4-C5 160°; C3-O4-C5-F6 -64°; C1-C2-O9-C10 -88°; C2-O9-C10-O11 4°	0.49
5	C1-C2-C3-O4 172°; C2-C3-O4-C5 174°; C3-O4-C5-F6 59°; C1-C2-O9-C10 -83°; C2-O9-C10-O11 1°	1.09

## C[C@H](COc1ccccc1)OC(=O)CC1CC1

conformer	shape	energy above the lowest (kJ/mol)
1	C1-C2-C3-O4 -58°; C2-C3-O4-C5 -153°; C3-O4-C5-C6 -17°; C1-C2-O11-C12 -166°; C2-O11-C12-O13 11°	0.00
2	C1-C2-C3-O4 62°; C2-C3-O4-C5 82°; C3-O4-C5-C6 -2°; C1-C2-O11-C12 -157°; C2-O11-C12-O13 1°	0.84
3	C1-C2-C3-O4 61°; C2-C3-O4-C5 80°; C3-O4-C5-C6 -1°; C1-C2-O11-C12 -159°; C2-O11-C12-O13 -1°	1.44
4	C1-C2-C3-O4 -53°; C2-C3-O4-C5 179°; C3-O4-C5-C6 0°; C1-C2-O11-C12 -156°; C2-O11-C12-O13 -1°	4.00
5	C1-C2-C3-O4 64°; C2-C3-O4-C5 179°; C3-O4-C5-C6 0°; C1-C2-O11-C12 -84°; C2-O11-C12-O13 0°	4.67

## C[C@H](COc1ccccc1)OC(=O)CCCO

conformer	shape	energy above the lowest (kJ/mol)
1	C1-C2-C3-O4 -56°; C2-C3-O4-C5 170°; C3-O4-C5-C6 12°; C1-C2-O11-C12 -158°; C2-O11-C12-O13 6°	0.00
2	C1-C2-C3-O4 -53°; C2-C3-O4-C5 -177°; C3-O4-C5-C6 -2°; C1-C2-O11-C12 -156°; C2-O11-C12-O13 -1°; hydrogen bond O17-H···O13 2.16 Å	6.08
3	C1-C2-C3-O4 63°; C2-C3-O4-C5 81°; C3-O4-C5-C6 -2°; C1-C2-O11-C12 -153°; C2-O11-C12-O13 -8°	9.69
4	C1-C2-C3-O4 -54°; C2-C3-O4-C5 -178°; C3-O4-C5-C6 -4°; C1-C2-O11-C12 -84°; C2-O11-C12-O13 -1°	10.93
5	C1-C2-C3-O4 64°; C2-C3-O4-C5 -180°; C3-O4-C5-C6 -1°; C1-C2-O11-C12 -155°; C2-O11-C12-O13 1°	14.18

## C[C@H](COc1ccccc1)OC(=O)C[N+](=O)[O-]

conformer	shape	energy above the lowest (kJ/mol)
1	C1-C2-C3-O4 -60°; C2-C3-O4-C5 -86°; C3-O4-C5-C6 -42°; C1-C2-O11-C12 -166°; C2-O11-C12-O13 7°	0.00
2	C1-C2-C3-O4 175°; C2-C3-O4-C5 83°; C3-O4-C5-C6 -141°; C1-C2-O11-C12 -129°; C2-O11-C12-O13 8°	2.51
3	C1-C2-C3-O4 63°; C2-C3-O4-C5 81°; C3-O4-C5-C6 180°; C1-C2-O11-C12 -157°; C2-O11-C12-O13 -1°	3.69
4	C1-C2-C3-O4 173°; C2-C3-O4-C5 -180°; C3-O4-C5-C6 -180°; C1-C2-O11-C12 -84°; C2-O11-C12-O13 2°	3.99
5	C1-C2-C3-O4 -178°; C2-C3-O4-C5 176°; C3-O4-C5-C6 -176°; C1-C2-O11-C12 -136°; C2-O11-C12-O13 10°	5.14

## C[C@H](CP(C)C)OC(=O)CCF

conformer	shape	energy above the lowest (kJ/mol)
1	C1-C2-C3-P4 71°; C2-C3-P4-C5 75°; C1-C2-O7-C8 -159°; C2-O7-C8-O9 2°; O7-C8-C10-C11 41°	0.00
2	C1-C2-C3-P4 69°; C2-C3-P4-C5 76°; C1-C2-O7-C8 -85°; C2-O7-C8-O9 0°; O7-C8-C10-C11 135°	0.54
3	C1-C2-C3-P4 174°; C2-C3-P4-C5 -76°; C1-C2-O7-C8 -86°; C2-O7-C8-O9 0°; O7-C8-C10-C11 -144°	0.72
4	C1-C2-C3-P4 69°; C2-C3-P4-C5 177°; C1-C2-O7-C8 -83°; C2-O7-C8-O9 0°; O7-C8-C10-C11 179°	0.79
5	C1-C2-C3-P4 175°; C2-C3-P4-C5 -177°; C1-C2-O7-C8 -89°; C2-O7-C8-O9 1°; O7-C8-C10-C11 180°	1.23

## C[C@H](CP(C)C)OC(=O)Cc1ccc(C#N)cc1

conformer	shape	energy above the lowest (kJ/mol)
1	C1-C2-C3-P4 73°; C2-C3-P4-C5 180°; C1-C2-O7-C8 -156°; C2-O7-C8-O9 -1°; O7-C8-C10-C11 -90°	0.00
2	C1-C2-C3-P4 -67°; C2-C3-P4-C5 -97°; C1-C2-O7-C8 -80°; C2-O7-C8-O9 -4°; O7-C8-C10-C11 7°	0.02
3	C1-C2-C3-P4 156°; C2-C3-P4-C5 37°; C1-C2-O7-C8 -88°; C2-O7-C8-O9 -1°; O7-C8-C10-C11 78°	0.87
4	C1-C2-C3-P4 76°; C2-C3-P4-C5 80°; C1-C2-O7-C8 -156°; C2-O7-C8-O9 0°; O7-C8-C10-C11 166°	1.49
5	C1-C2-C3-P4 -179°; C2-C3-P4-C5 -72°; C1-C2-O7-C8 -84°; C2-O7-C8-O9 1°; O7-C8-C10-C11 -45°	2.31